## Calculated conformers (gas phase, atoms numbered as in the SMILES, hydrogens last, ±0.4 kJ/mol)

### CN(C)C[C@H](C=O)CCCl

conformer: shape | relative energy (kJ/mol)
1: C1-N2-C4-C5 165°; N2-C4-C5-C6 -59°; C4-C5-C6-O7 -116°; C4-C5-C8-C9 -170°; C5-C8-C9-Cl10 64° | 0.0
2: C1-N2-C4-C5 71°; N2-C4-C5-C6 -180°; C4-C5-C6-O7 -2°; C4-C5-C8-C9 -82°; C5-C8-C9-Cl10 -64° | 0.4
3: C1-N2-C4-C5 -69°; N2-C4-C5-C6 83°; C4-C5-C6-O7 -135°; C4-C5-C8-C9 -160°; C5-C8-C9-Cl10 64° | 1.5
4: C1-N2-C4-C5 170°; N2-C4-C5-C6 -48°; C4-C5-C6-O7 135°; C4-C5-C8-C9 -171°; C5-C8-C9-Cl10 -180° | 1.6
5: C1-N2-C4-C5 -74°; N2-C4-C5-C6 -59°; C4-C5-C6-O7 -122°; C4-C5-C8-C9 -60°; C5-C8-C9-Cl10 -56° | 4.4

### CN(C)C[C@H](O)CC[N+](=O)[O-]

1: C1-N2-C4-C5 -76°; N2-C4-C5-O6 -50°; C4-C5-O6-H21 34°; C4-C5-C7-C8 180°; C5-C7-C8-N9 67°; hydrogen bond O6-H···N2 2.14 Å | 0.0
2: C1-N2-C4-C5 160°; N2-C4-C5-O6 -50°; C4-C5-O6-H21 33°; C4-C5-C7-C8 177°; C5-C7-C8-N9 177°; hydrogen bond O6-H···N2 2.13 Å | 2.4
3: C1-N2-C4-C5 159°; N2-C4-C5-O6 -50°; C4-C5-O6-H21 34°; C4-C5-C7-C8 177°; C5-C7-C8-N9 178°; hydrogen bond O6-H···N2 2.14 Å | 3.0
4: C1-N2-C4-C5 161°; N2-C4-C5-O6 -50°; C4-C5-O6-H21 34°; C4-C5-C7-C8 -61°; C5-C7-C8-N9 -57°; hydrogen bond O6-H···N2 2.12 Å | 6.4
5: C1-N2-C4-C5 162°; N2-C4-C5-O6 -49°; C4-C5-O6-H21 32°; C4-C5-C7-C8 177°; C5-C7-C8-N9 -78°; hydrogen bond O6-H···N2 2.14 Å | 8.7

### COC(=O)[C@H](CBr)CCC(C)(C)C

1: C1-O2-C3-O4 -1°; O2-C3-C5-C6 -127°; C3-C5-C6-Br7 64°; C3-C5-C8-C9 -62°; C5-C8-C9-C10 -178° | 0.0
2: C1-O2-C3-O4 2°; O2-C3-C5-C6 -167°; C3-C5-C6-Br7 178°; C3-C5-C8-C9 65°; C5-C8-C9-C10 -173° | 1.7
3: C1-O2-C3-O4 -2°; O2-C3-C5-C6 -49°; C3-C5-C6-Br7 -64°; C3-C5-C8-C9 -177°; C5-C8-C9-C10 172° | 2.8
4: C1-O2-C3-O4 -2°; O2-C3-C5-C6 -59°; C3-C5-C6-Br7 -61°; C3-C5-C8-C9 -72°; C5-C8-C9-C10 178° | 3.1
5: C1-O2-C3-O4 -1°; O2-C3-C5-C6 -138°; C3-C5-C6-Br7 66°; C3-C5-C8-C9 -169°; C5-C8-C9-C10 178° | 4.0